# Computed bonds broken and formed (isolated molecules, 298.15 K, bond dissociation enthalpies in kJ/mol, machine-learned potential, ±2 kJ/mol)

C[Si](C)(C)NC(C(=O)O)C(F)F + C -> CC(=O)O + C[Si](C)(C)NCC(F)F; broken C-C in C[Si](C)(C)NC(C(=O)O)C(F)F 342.2, C-H in C 438.0; formed C-C in CC(=O)O 392.3, C-H in C[Si](C)(C)NCC(F)F 377.8; ΔH 780.2 - 770.1 = 10.1 kJ/mol

Cc1ccc(C(N)C(=O)O)cc1 + CCl -> C + Cc1ccc(C(N)C(=O)O)c(Cl)c1; broken H-C in Cc1ccc(C(N)C(=O)O)cc1 467.6, C-Cl in CCl 349.7; formed H-C in C 438.0, C-Cl in Cc1ccc(C(N)C(=O)O)c(Cl)c1 403.4; ΔH 817.3 - 841.4 = -24.1 kJ/mol

N#CC(N)C(=O)O + C -> CN + N#CCC(=O)O; broken N-C in N#CC(N)C(=O)O 313.2, C-H in C 438.0; formed N-C in CN 352.4, C-H in N#CCC(=O)O 380.3; ΔH 751.2 - 732.7 = 18.5 kJ/mol